**Hydrogenation of the C#C bond to C=C with [H][H] by substituent (calculated, isolated molecules, 298.15 K, machine-learned potential, ±0.6 kcal/mol)**

| substituent | molecule | product | reaction enthalpy (kcal/mol) |
| --- | --- | --- | --- |
| bromo | O=CCC#CCBr | O=CCC=CCBr | -42.8 |
| fluoro | O=CCC#CCF | O=CCC=CCF | -42.4 |
| acetoxy | CC(=O)OCC#CCC=O | CC(=O)OCC=CCC=O | -42.3 |
| acetamido | CC(=O)NCC#CCC=O | CC(=O)NCC=CCC=O | -41.9 |
| amino | NCC#CCC=O | NCC=CCC=O | -40.5 |
| benzyl | O=CCC#CCCc1ccccc1 | O=CCC=CCCc1ccccc1 | -39.7 |
| cyclopropyl | O=CCC#CCC1CC1 | O=CCC=CCC1CC1 | -39.5 |
| isopropyl | CC(C)CC#CCC=O | CC(C)CC=CCC=O | -39.1 |